**Computed electron affinities of radicals (gas phase, 298.15 K, ±0.6 kcal/mol)**

radical: anion, electron affinity (kcal/mol)
[CH2]S(=O)(=O)c1nc(CC)cs1: [CH2-]S(=O)(=O)c1nc(CC)cs1, 61.0
[CH2]C(=O)c1nc(C(N)=O)cc(C(N)=O)n1: [CH2-]C(=O)c1nc(C(N)=O)cc(C(N)=O)n1, 60.3
CC(=O)c1nc(C([NH])=O)cc(C(N)=O)n1: CC(=O)c1nc(C([NH-])=O)cc(C(N)=O)n1, 83.5
[CH2]C(=O)NC1CCCC(C(C)=O)O1: [CH2-]C(=O)NC1CCCC(C(C)=O)O1, 45.3
CC(=O)[N]C1CCCC(C(C)=O)O1: CC(=O)[N-]C1CCCC(C(C)=O)O1, 72.4
[CH2]C(=O)C1CCCC(NC(C)=O)O1: [CH2-]C(=O)C1CCCC(NC(C)=O)O1, 53.0
[C]#CCOC(=O)NCC=O: [C-]#CCOC(=O)NCC=O, 76.9
C#CCOC(=O)[N]CC=O: C#CCOC(=O)[N-]CC=O, 76.7
C#CCOC(=O)N[CH]C=O: C#CCOC(=O)N[CH-]C=O, 43.9